Computed electron affinities of radicals (gas phase, 298.15 K, from a machine-learned potential, ±2 kJ/mol)

radical	anion	electron affinity (kJ/mol)
O=C1[CH]C(F)CN1c1ccccc1	O=C1[CH-]C(F)CN1c1ccccc1	241
CSC1=Nc2ccc(SC)cc2[N]1	CSc1ccc2nc(SC)[n-]c2c1	292
C=C[CH]C(=O)c1cccc(F)c1	C=C[CH-]C(=O)c1cccc(F)c1	211
[NH]c1nc(CO)ns1	[NH-]c1nc(CO)ns1	286
Nc1nc(C[O])ns1	Nc1nc(C[O-])ns1	201
[NH]CCC#CC[N+](=O)[O-]	[NH-]CCC#CC[N+](=O)[O-]	119
[C]#Cc1ccc2ccc(OC)cc2n1	[C-]#Cc1ccc2ccc(OC)cc2n1	333
[CH2]S(=O)CC1CO1	[CH2-]S(=O)CC1CO1	187
[CH2]C(=O)OPC	[CH2-]C(=O)OPC	203
[C]#CCC(N=O)c1cccs1	[C-]#CCC(N=O)c1cccs1	323
COC(=O)c1csc([O])n1	COC(=O)c1csc([O-])n1	292
C[CH]C(=O)c1cccc(N(C)C)c1	C[CH-]C(=O)c1cccc(N(C)C)c1	175